# Calculated electron affinities of radicals (isolated molecules, 298.15 K, ±0.5 kcal/mol)

radical: anion; electron affinity (kcal/mol)
- CN(C)N1C[C](C(N)=O)CC1=O: CN(C)N1C[C-](C(N)=O)CC1=O; 40.3
- CN(C)C1[CH]C(=O)NC1: CN(C)C1[CH-]C(=O)NC1; 40.3
- CN(C)N1C[C](C(=O)O)CC1=O: CN(C)N1C[C-](C(=O)O)CC1=O; 46.2
- CN(C)C1[CH]C(=O)N(S)C1: CN(C)C1[CH-]C(=O)N(S)C1; 46.4
- CN(C)C1CC(=O)N([S])C1: CN(C)C1CC(=O)N([S-])C1; 48.4
- CN(C)N1CC(C(=O)O)[CH]C1=O: CN(C)N1CC(C(=O)O)[CH-]C1=O; 48.5
- CN(C)N1CC(C(F)(F)F)[CH]C1=O: CN(C)N1CC(C(F)(F)F)[CH-]C1=O; 48.9
- CN(C)N1CC(C(N)=O)[CH]C1=O: CN(C)N1CC(C(N)=O)[CH-]C1=O; 50.1
- CN(C)C1[CH]C(=O)N(S(C)(=O)=O)C1: CN(C)C1[CH-]C(=O)N(S(C)(=O)=O)C1; 58.8
- [CH2]S(=O)(=O)N1CC(N(C)C)CC1=O: [CH2-]S(=O)(=O)N1CC(N(C)C)CC1=O; 59.5
- CN(C)C1C[N]C(=O)C1: CN(C)C1C[N-]C(=O)C1; 61.2
- CN(C)C1[CH]C(=O)N([N+](=O)[O-])C1: CN(C)C1[CH-]C(=O)N([N+](=O)[O-])C1; 62.2
- CN(C)N1CC(C([NH])=O)CC1=O: CN(C)N1CC(C([NH-])=O)CC1=O; 76.4
- CN(C)N1CC(C([O])=O)CC1=O: CN(C)N1CC(C(=O)[O-])CC1=O; 88.1